Computed positions (Å) and forces (eV/Å, ±0.009), distorted molecules. Atoms in the order of the SMILES, hydrogens last

**C[C@H](CN)OC(=O)CCF**

Energy above the relaxed shape: 0.26 eV

atom	x (Å)	y (Å)	z (Å)	Fx (eV/Å)	Fy (eV/Å)	Fz (eV/Å)
C1	1.57	0.18	-1.95	0.00	-0.05	0.02
C2	0.95	0.68	-0.67	0.00	-0.02	0.00
C3	1.93	0.80	0.48	-0.02	-0.02	-0.02
N4	1.38	1.29	1.73	0.01	-0.01	0.01
O5	-0.05	-0.26	-0.22	0.06	0.02	0.02
C6	-1.31	-0.07	-0.66	-0.06	-0.04	0.01
O7	-1.63	0.77	-1.45	0.01	0.04	-0.02
C8	-2.26	-1.07	-0.04	-0.03	-0.33	-0.33
C9	-1.92	-1.44	1.38	-0.01	-3.34	-2.18
F10	-1.89	-0.39	2.10	0.09	4.36	3.01
H11	2.03	-0.79	-1.79	-0.01	0.03	-0.01
H12	0.81	0.08	-2.73	0.00	0.00	0.00
H13	2.33	0.87	-2.30	0.02	0.02	0.00
H14	0.44	1.64	-0.84	0.00	0.02	0.00
H15	2.74	1.46	0.17	0.00	0.01	0.00
H16	2.37	-0.18	0.65	0.00	0.01	0.00
H17	1.04	2.24	1.62	0.00	0.02	-0.01
H18	0.57	0.73	1.99	0.01	0.00	0.00
H19	-3.26	-0.64	-0.10	-0.01	0.01	0.01
H20	-2.25	-1.97	-0.66	-0.02	0.04	-0.07
H21	-0.94	-1.91	1.44	0.03	-0.37	-0.23
H22	-2.67	-2.11	1.80	-0.07	-0.38	-0.21

**CSc1ncccc1OC(F)(F)F**

Energy above the relaxed shape: 1.47 eV

atom	x (Å)	y (Å)	z (Å)	Fx (eV/Å)	Fy (eV/Å)	Fz (eV/Å)
C1	-1.47	-0.80	2.79	0.01	-0.01	0.03
S2	0.13	-0.77	1.98	-0.02	-0.01	0.01
C3	-0.28	0.11	0.52	0.08	-0.03	0.02
N4	-1.52	0.54	0.33	0.01	0.03	-0.05
C5	-1.78	1.22	-0.79	0.00	-0.03	0.04
C6	-0.84	1.51	-1.76	0.00	-0.02	0.04
C7	0.47	1.06	-1.56	0.10	0.05	-0.08
C8	0.74	0.35	-0.42	-0.43	0.15	-0.09
O9	2.02	-0.09	-0.11	0.71	-0.60	-1.40
C10	2.50	-1.13	-0.83	0.21	0.37	-0.95
F11	2.78	-0.70	-2.49	-0.82	-1.24	4.73
F12	3.64	-1.49	-0.30	-0.60	0.46	-1.31
F13	1.67	-2.17	-0.83	0.73	0.96	-0.99
H14	-1.81	0.21	2.99	0.01	-0.01	0.00
H15	-1.32	-1.34	3.72	0.00	0.01	-0.01
H16	-2.20	-1.31	2.17	0.01	0.00	0.00
H17	-2.81	1.55	-0.90	-0.01	0.00	0.00
H18	-1.10	2.07	-2.64	0.01	-0.01	0.00
H19	1.25	1.27	-2.27	0.01	-0.07	0.01

**C=CCC[C@H](Br)Cc1ccccc1**

Energy above the relaxed shape: 5.73 eV

atom	x (Å)	y (Å)	z (Å)	Fx (eV/Å)	Fy (eV/Å)	Fz (eV/Å)
C1	2.25	-1.57	2.74	-0.55	2.50	0.89
C2	1.24	-0.71	3.25	1.85	-4.00	-1.65
C3	1.25	0.68	2.96	2.79	5.19	3.21
C4	0.25	1.33	2.18	-5.78	-6.63	-4.44
C5	0.22	0.58	0.61	1.66	4.50	2.64
Br6	1.97	1.11	-0.21	-0.54	-0.13	-0.01
C7	-0.92	1.04	-0.18	-0.85	-7.90	2.35
C8	-1.08	0.34	-1.40	0.71	-1.35	-7.67
C9	-0.74	1.00	-2.67	-4.11	-13.84	3.35
C10	-0.67	0.30	-3.86	-1.49	-1.03	-1.52
C11	-1.02	-1.02	-3.99	-1.28	-2.44	2.10
C12	-1.39	-1.71	-2.71	-0.01	-3.08	-8.25
C13	-1.47	-1.07	-1.61	1.34	5.53	6.15
H14	2.12	-2.58	2.97	-0.02	-1.17	0.06
H15	3.26	-1.31	2.24	-2.10	0.11	0.82
H16	0.37	-1.25	3.67	0.61	0.68	-0.13
H17	1.15	1.43	3.89	0.60	-2.06	-0.70
H18	2.24	1.02	2.57	-0.59	-0.66	0.23
H19	0.27	2.27	1.82	0.38	3.62	0.16
H20	-0.88	0.92	2.48	2.65	1.57	-0.28
H21	0.32	-0.41	0.74	0.13	-3.49	0.20
H22	-1.81	0.76	0.35	-0.45	-0.12	1.06
H23	-1.02	1.94	-0.32	-0.22	8.93	-1.15
H24	-0.47	1.83	-2.71	4.05	13.35	-0.04
H25	-0.67	0.79	-4.82	0.81	0.87	-0.17
H26	-1.17	-1.57	-4.98	0.54	1.01	1.51
H27	-1.76	-2.77	-2.77	0.67	1.13	0.10
H28	-1.59	-1.55	-0.69	-0.81	-1.10	1.18

**CC(=O)CC=C=CCc1ccccc1**

Energy above the relaxed shape: 0.47 eV

atom	x (Å)	y (Å)	z (Å)	Fx (eV/Å)	Fy (eV/Å)	Fz (eV/Å)
C1	-1.23	-1.35	1.45	-0.87	-1.03	-0.44
C2	-2.63	-1.10	0.92	-0.81	0.23	2.21
O3	-3.60	-1.05	1.69	1.34	-0.14	-1.34
C4	-2.75	-0.82	-0.53	-0.25	0.78	-1.06
C5	-2.14	0.55	-0.89	0.00	-0.80	-0.25
C6	-1.13	0.71	-1.73	-3.45	-0.47	3.10
C7	-0.15	0.87	-2.49	1.77	0.05	-2.48
C8	1.29	0.84	-2.11	1.46	1.15	-0.31
C9	1.58	0.62	-0.63	-0.61	-0.19	-1.59
C10	1.27	1.58	0.34	-0.19	0.46	-1.98
C11	1.52	1.32	1.64	-0.50	2.20	2.02
C12	2.08	0.14	2.05	0.60	-0.27	1.45
C13	2.40	-0.80	1.12	-0.59	-0.71	-1.71
C14	2.09	-0.60	-0.26	0.74	0.14	2.35
H15	-0.60	-0.53	1.19	0.56	0.72	-0.09
H16	-1.27	-1.52	2.52	0.10	0.00	0.01
H17	-0.82	-2.23	0.93	-0.04	0.20	0.30
H18	-2.25	-1.57	-1.12	0.16	-0.31	-0.06
H19	-3.82	-0.82	-0.79	0.25	0.04	0.07
H20	-2.65	1.39	-0.44	0.12	0.36	0.04
H21	-0.39	0.97	-3.55	0.31	0.11	-0.01
H22	1.73	1.83	-2.44	-0.28	-0.75	0.38
H23	1.82	0.10	-2.75	-0.30	0.21	0.56
H24	0.87	2.54	-0.01	0.11	-0.39	0.39
H25	1.30	2.14	2.37	0.18	-0.92	-0.46
H26	2.33	-0.06	3.10	-0.26	0.24	-0.58
H27	2.80	-1.73	1.46	0.37	-0.54	-0.03
H28	2.32	-1.36	-0.97	0.08	-0.39	-0.51

**OCCC[C@H](Br)c1ccccc1**

Energy above the relaxed shape: 0.28 eV

atom	x (Å)	y (Å)	z (Å)	Fx (eV/Å)	Fy (eV/Å)	Fz (eV/Å)
O1	-2.05	-0.39	-1.47	0.21	-0.28	-0.22
C2	-2.61	0.73	-0.80	0.45	0.30	-0.05
C3	-1.65	1.39	0.18	1.13	-1.72	0.15
C4	-1.31	0.53	1.43	-0.58	-0.31	-0.96
C5	-0.56	-0.77	1.14	-1.50	-1.42	-1.14
Br6	-0.30	-1.69	2.86	0.21	0.06	0.04
C7	0.72	-0.63	0.38	-0.69	0.56	1.22
C8	0.98	-1.37	-0.74	-1.45	-1.79	-0.54
C9	2.17	-1.28	-1.40	1.20	1.29	0.08
C10	3.12	-0.35	-0.97	0.37	0.06	-0.47
C11	2.87	0.43	0.15	0.72	0.51	0.04
C12	1.66	0.28	0.82	0.81	0.85	1.04
H13	-1.24	-0.16	-1.95	-0.54	0.21	0.41
H14	-2.95	1.48	-1.52	-0.09	0.02	-0.11
H15	-3.50	0.36	-0.28	0.04	-0.10	-0.02
H16	-2.09	2.29	0.54	-0.33	1.06	0.19
H17	-0.70	1.60	-0.34	-0.50	0.24	0.08
H18	-2.24	0.26	1.93	-0.03	0.02	0.14
H19	-0.72	1.09	2.11	0.36	0.66	0.52
H20	-1.25	-1.50	0.60	1.04	1.14	0.63
H21	0.22	-2.10	-1.07	0.42	0.45	0.14
H22	2.37	-1.85	-2.27	0.08	-0.62	-0.69
H23	4.05	-0.21	-1.54	-0.48	-0.19	0.40
H24	3.62	1.17	0.50	-0.71	-0.68	-0.28
H25	1.52	0.84	1.76	-0.13	-0.31	-0.60

**Cc1ccc([C@H](C)OO)cc1**

Energy above the relaxed shape: 10.36 eV

atom	x (Å)	y (Å)	z (Å)	Fx (eV/Å)	Fy (eV/Å)	Fz (eV/Å)
C1	-1.16	3.31	-0.06	-6.59	3.53	-3.36
C2	-0.66	2.02	-0.11	-0.11	-4.12	0.57
C3	0.03	1.48	-1.15	-1.55	6.97	0.30
C4	0.54	0.30	-1.03	6.85	-2.60	-9.81
C5	0.21	-0.55	-0.18	2.04	-6.01	5.02
C6	0.88	-2.11	-0.09	6.53	8.43	0.82
C7	0.04	-3.10	-0.37	-11.57	4.85	-2.69
O8	1.32	-2.33	1.27	0.72	0.42	-1.09
O9	2.53	-1.47	1.41	-3.21	2.81	3.40
C10	-0.40	0.11	0.92	13.35	-30.29	2.97
C11	-1.03	0.99	0.88	-13.59	26.57	-1.68
H12	-2.39	3.14	0.27	2.89	0.66	-1.04
H13	-1.25	3.68	-1.29	0.29	-0.40	3.66
H14	-0.95	4.13	0.60	1.06	-0.19	0.07
H15	0.27	2.12	-1.95	0.34	0.51	-0.78
H16	1.37	0.07	-2.00	-2.45	-0.01	2.67
H17	1.90	-2.08	-0.78	-2.51	0.02	1.52
H18	0.39	-3.93	-0.25	4.03	-9.80	1.25
H19	-0.42	-3.00	-1.40	0.64	-0.15	1.26
H20	-0.86	-2.95	0.38	1.35	-0.73	-1.37
H21	2.00	-0.72	2.10	2.60	-2.88	-2.92
H22	-0.58	-0.78	1.67	0.14	1.81	-0.35
H23	-1.68	1.33	1.61	-1.26	0.59	1.58

**CC(=O)CCCCc1ccc([N+](=O)[O-])cc1**

Energy above the relaxed shape: 7.29 eV

atom	x (Å)	y (Å)	z (Å)	Fx (eV/Å)	Fy (eV/Å)	Fz (eV/Å)
C1	-3.50	-1.71	-2.62	9.90	4.51	-5.25
C2	-2.43	-1.19	-1.67	4.44	2.03	-2.42
O3	-1.67	-0.19	-2.03	-3.31	-3.83	1.91
C4	-2.09	-2.12	-0.44	3.08	3.26	-1.06
C5	-0.85	-1.72	0.42	-2.10	6.81	-4.36
C6	0.52	-1.73	-0.26	-1.68	-6.23	0.03
C7	1.64	-1.28	0.60	-1.66	4.50	-8.22
C8	1.56	0.16	0.72	-0.24	4.34	1.09
C9	1.00	1.13	-0.27	2.38	-5.59	3.18
C10	1.19	2.40	0.01	-2.32	6.40	-3.44
C11	1.64	3.07	1.11	1.81	-9.15	2.33
N12	1.61	4.33	1.44	-3.95	6.61	-8.45
O13	2.09	4.82	2.35	2.33	1.69	5.25
O14	1.05	5.14	0.43	1.41	-2.63	3.10
C15	2.16	2.14	2.09	-1.96	0.21	-3.45
C16	2.07	0.76	1.90	-0.60	1.15	-1.92
H17	-4.20	-2.03	-2.17	-10.07	-3.31	5.69
H18	-3.10	-2.60	-3.03	0.93	-1.00	-0.36
H19	-3.60	-1.08	-3.51	-0.58	0.16	0.80
H20	-2.95	-1.90	0.05	-2.82	-0.07	2.54
H21	-2.02	-3.11	-0.68	-0.30	-2.45	-1.11
H22	-1.20	-0.35	0.58	1.25	-3.51	-0.38
H23	-0.96	-1.94	1.39	0.16	-1.61	3.29
H24	0.47	-1.61	-1.32	0.11	1.62	-0.21
H25	0.69	-2.93	-0.41	-0.13	2.01	0.75
H26	2.49	-1.46	0.03	2.00	-0.56	-0.77
H27	1.65	-1.77	1.38	0.21	-4.29	7.72
H28	0.57	0.69	-1.11	-0.71	0.15	-1.40
H29	0.83	3.15	-0.74	0.17	-0.95	0.38
H30	2.55	2.61	2.88	1.48	0.92	3.33
H31	2.42	0.15	2.66	0.78	-1.22	1.41